**Calculated vibrations of CC(=O)N[C@H]1CCCC[C@@H]1CC[C@H]1CCCS1, C14H25NOS (isolated molecules, harmonic)**

Frequencies (harmonic, cm-1): 30, 37, 47, 54, 73, 80, 87, 96, 135, 154, 188, 225, 258, 279, 299, 326, 347, 387, 404, 423, 443, 461, 471, 480, 527, 545, 615, 631, 642, 705, 740, 759, 796, 849, 865, 872, 878, 893, 922, 935, 948, 975, 979, 997, 1012, 1019, 1040, 1054, 1058, 1069, 1077, 1096, 1113, 1118, 1132, 1143, 1161, 1175, 1195, 1216, 1237, 1252, 1262, 1269, 1288, 1295, 1298, 1309, 1323, 1331, 1339, 1347, 1354, 1367, 1375, 1385, 1388, 1391, 1400, 1406, 1410, 1412, 1479, 1487, 1489, 1490, 1492, 1492, 1495, 1496, 1500, 1508, 1510, 1556, 1736, 2972, 3000, 3019, 3019, 3025, 3027, 3029, 3036, 3040, 3041, 3053, 3063, 3065, 3070, 3073, 3078, 3082, 3087, 3087, 3096, 3098, 3124, 3138, 3144, 3637
Zero-point energy: 237.0 kcal/mol
Entropy at 298.15 K (vibrations below 60 cm^-1 counted as 60): 578.9 J/(mol K)
Rotational constants (GHz): 0.604, 0.250, 0.195